## Bond strengths (calculated, gas phase, 298.15 K, ±2 kJ/mol)

### CC(C)CC(CO)c1ccc(F)cc1

| bond | radicals formed | bond dissociation enthalpy (kJ/mol) |
| --- | --- | --- |
| C-C | [CH3] + C[CH]CC(CO)c1ccc(F)cc1 | 366 |
| C-C | C[CH]C + [CH2]C(CO)c1ccc(F)cc1 | 363 |
| C-C | [CH2]C(C)C + OC[CH]c1ccc(F)cc1 | 328 |
| C-C | CC(C)C[CH]c1ccc(F)cc1 + [CH2]O | 309 |
| C-O | [CH2]C(CC(C)C)c1ccc(F)cc1 + [OH] | 394 |
| C-C | CC(C)C[CH]CO + Fc1cc[c]cc1 | 430 |
| C-F | CC(C)CC(CO)c1cc[c]cc1 + [F] | 528 |
| C-H | [CH2]C(C)CC(CO)c1ccc(F)cc1 + [H] | 421 |
| C-H | C[C](C)CC(CO)c1ccc(F)cc1 + [H] | 403 |
| C-H | CC(C)[CH]C(CO)c1ccc(F)cc1 + [H] | 410 |
| C-H | CC(C)C[C](CO)c1ccc(F)cc1 + [H] | 369 |
| C-H | CC(C)CC([CH]O)c1ccc(F)cc1 + [H] | 396 |
| O-H | CC(C)CC(C[O])c1ccc(F)cc1 + [H] | 437 |
| C-H | CC(C)CC(CO)c1[c]cc(F)cc1 + [H] | 469 |
| C-H | CC(C)CC(CO)c1c[c]c(F)cc1 + [H] | 479 |

### CC(C)CC(S)CO

| bond | radicals formed | bond dissociation enthalpy (kJ/mol) |
| --- | --- | --- |
| C-C | [CH3] + C[CH]CC(S)CO | 368 |
| C-C | C[CH]C + [CH2]C(S)CO | 361 |
| C-C | [CH2]C(C)C + OC[CH]S | 350 |
| C-S | CC(C)C[CH]CO + [SH] | 318 |
| C-C | CC(C)C[CH]S + [CH2]O | 341 |
| C-O | [CH2]C(S)CC(C)C + [OH] | 396 |
| C-H | [CH2]C(C)CC(S)CO + [H] | 427 |
| C-H | C[C](C)CC(S)CO + [H] | 404 |
| C-H | CC(C)[CH]C(S)CO + [H] | 413 |
| C-H | CC(C)C[C](S)CO + [H] | 390 |
| S-H | CC(C)CC([S])CO + [H] | 367 |
| C-H | CC(C)CC(S)[CH]O + [H] | 393 |
| O-H | CC(C)CC(S)C[O] + [H] | 443 |